Conformers of CCCSc1nnc(S)c([C@@H](NS(=O)(=O)c2conn2)C(C)=O)n1 (calculated, gas phase, atoms numbered as in the SMILES, hydrogens last, ±0.1 kcal/mol)

| conformer | shape | energy above the lowest (kcal/mol) |
| --- | --- | --- |
| 1 | C1-C2-C3-S4 -179°; C2-C3-S4-C5 -78°; C3-S4-C5-N6 -1°; N7-C8-S9-H32 158°; C8-C10-C11-N12 87° | 0.00 |
| 2 | C1-C2-C3-S4 -180°; C2-C3-S4-C5 -180°; C3-S4-C5-N6 -1°; N7-C8-S9-H32 17°; C8-C10-C11-N12 162° | 0.17 |
| 3 | C1-C2-C3-S4 180°; C2-C3-S4-C5 77°; C3-S4-C5-N6 4°; N7-C8-S9-H32 13°; C8-C10-C11-N12 -47° | 0.35 |
| 4 | C1-C2-C3-S4 176°; C2-C3-S4-C5 -77°; C3-S4-C5-N6 180°; N7-C8-S9-H32 0°; C8-C10-C11-N12 171° | 0.57 |
| 5 | C1-C2-C3-S4 64°; C2-C3-S4-C5 79°; C3-S4-C5-N6 1°; N7-C8-S9-H32 0°; C8-C10-C11-N12 133° | 0.91 |